Conformers, computed (gas phase, atoms numbered as in the SMILES, hydrogens last, ±0.4 kJ/mol):

O=C[C@H](CC(=O)O)c1ccccc1

conformer	shape	relative energy (kJ/mol)
1	O1-C2-C3-C4 9°; C2-C3-C4-C5 67°; C3-C4-C5-O6 16°; C4-C5-O7-H18 -179°; C2-C3-C8-C9 -122°	0.00
2	O1-C2-C3-C4 -1°; C2-C3-C4-C5 165°; C3-C4-C5-O6 -23°; C4-C5-O7-H18 178°; C2-C3-C8-C9 51°	0.70
3	O1-C2-C3-C4 3°; C2-C3-C4-C5 60°; C3-C4-C5-O6 -155°; C4-C5-O7-H18 179°; C2-C3-C8-C9 -123°	6.30
4	O1-C2-C3-C4 -27°; C2-C3-C4-C5 -63°; C3-C4-C5-O6 10°; C4-C5-O7-H18 -178°; C2-C3-C8-C9 -142°	9.01

CC(=O)CC(=O)N(C)CCO

conformer	shape	relative energy (kJ/mol)
1	C1-C2-C4-C5 73°; C2-C4-C5-O6 -93°; C4-C5-N7-C8 -180°; C5-N7-C9-C10 -105°; N7-C9-C10-O11 57°; hydrogen bond O11-H···O3 2.08 Å	0.00
2	C1-C2-C4-C5 95°; C2-C4-C5-O6 -66°; C4-C5-N7-C8 -172°; C5-N7-C9-C10 -97°; N7-C9-C10-O11 81°; hydrogen bond O11-H···O3 1.88 Å	0.33
3	C1-C2-C4-C5 72°; C2-C4-C5-O6 -101°; C4-C5-N7-C8 14°; C5-N7-C9-C10 -87°; N7-C9-C10-O11 53°; hydrogen bond O11-H···O6 2.11 Å	2.34
4	C1-C2-C4-C5 72°; C2-C4-C5-O6 -104°; C4-C5-N7-C8 7°; C5-N7-C9-C10 -82°; N7-C9-C10-O11 76°; hydrogen bond O11-H···O6 1.89 Å	3.95
5	C1-C2-C4-C5 160°; C2-C4-C5-O6 -107°; C4-C5-N7-C8 -1°; C5-N7-C9-C10 -88°; N7-C9-C10-O11 64°; hydrogen bond O11-H···O6 1.91 Å	6.71